Electron affinities of radicals (computed, isolated molecules, 298.15 K, from a machine-learned potential, ±0.5 kcal/mol):

| radical | anion | electron affinity (kcal/mol) |
| --- | --- | --- |
| C=CC=C([NH])C(=O)CC(C)=O | C=CC=C([NH-])C(=O)CC(C)=O | 48.4 |
| C=CC=C(N)C(=O)[CH]C(C)=O | C=CC=C(N)C(=O)[CH-]C(C)=O | 69.3 |
| [CH2]C(=O)CC(=O)C(N)=CC=C | C=CC=C(N)C(=O)CC([CH2-])=O | 59.5 |
| C=CC=C([NH])C(=O)c1ccc(C)cc1 | C=CC=C([NH-])C(=O)c1ccc(C)cc1 | 41.9 |
| C=CC=C([N]C(C)=O)C(=O)P(C)C | C=CC=C([N-]C(C)=O)C(=O)P(C)C | 64.2 |
| [CH2]C(=O)NC(=CC=C)C(=O)P(C)C | C=CC=C(NC([CH2-])=O)C(=O)P(C)C | 52.6 |
| C=CC=C([O])C(=O)CCl | C=CC=C([O-])C(=O)CCl | 59.7 |
| C=CC=C(O)C(=O)[CH]Cl | C=CC=C(O)C(=O)[CH-]Cl | 62.5 |
| C=CC=C([O])C=O | C=CC=C([O-])C=O | 54.4 |
| [CH2]C(=O)OC(=O)C(=CC=C)Oc1ccccc1 | C=CC=C(Oc1ccccc1)C(=O)OC([CH2-])=O | 58.9 |